**Geometry (calculated, isolated molecules, Å, at the energy minimum)**

35
C10H18N2O2S3
H -1.938 -3.843 1.626
H -0.852 0.713 -2.671
S -0.094 0.618 2.289
C -0.974 -1.359 3.920
H -0.201 -3.886 1.963
H -0.354 -1.171 4.791
C -1.115 -3.309 2.093
H -1.862 -0.731 3.963
H 1.941 0.756 -1.512
O -1.413 1.103 2.020
H -1.011 2.797 -0.425
C -0.956 -1.900 1.536
C 0.819 0.551 -3.981
S 0.892 -1.315 -2.082
H -0.843 0.458 -0.327
N 1.283 -0.845 -3.707
H -1.935 -1.442 1.382
O 0.716 1.197 3.314
H -0.417 -1.908 0.589
C -0.215 -1.125 2.618
H -0.584 3.136 -2.764
C 0.135 0.937 -0.367
H 1.679 1.160 -4.268
H 2.291 -0.876 -3.785
N 0.787 0.678 0.909
H 1.150 2.997 -2.499
H 0.709 3.030 -0.196
H 0.115 0.537 -4.811
C 0.179 1.078 -2.707
C -0.032 2.441 -0.737
H 1.654 1.172 1.073
H 0.815 -1.474 2.707
C 0.184 2.542 -2.274
S -1.458 -3.117 3.876
C 0.903 0.401 -1.555
SMILES: O=S(=O)(N[C@H]1CC[C@H]2CNS[C@@H]21)[C@@H]1CCSC1